Distorted molecules: computed positions (pm) and forces (nN, ±0.014); atoms in the order of the SMILES, hydrogens last

C#CC/C=C\C(=O)CN:

Energy above the relaxed shape: 33 zJ

atom x y z Fx Fy Fz
C1 360.6 -271.4 -39.6 -2.561 2.097 -0.187
C2 265.9 -196.5 -48.3 0.040 -0.181 -0.217
C3 146.5 -109.3 -59.0 2.225 0.289 0.439
C4 88.6 -81.9 77.1 -0.724 -0.162 -0.877
C5 -18.6 -5.2 99.2 -0.951 0.871 1.672
C6 -93.7 73.9 -3.2 1.553 -1.676 1.133
O7 -63.1 67.7 -120.2 -0.278 0.420 -0.808
C8 -207.6 157.2 49.0 2.210 0.938 -2.195
N9 -275.3 230.3 -52.2 -0.653 1.403 -2.006
H10 443.6 -331.7 -32.9 1.887 -1.440 0.169
H11 174.4 -14.7 -108.1 -0.148 -0.463 0.258
H12 75.9 -155.5 -125.1 -0.850 -0.322 -0.375
H13 133.5 -134.1 159.9 0.170 -0.015 0.255
H14 -54.4 5.0 203.7 0.403 -0.103 -1.157
H15 -271.0 93.1 101.1 -2.150 -1.714 1.351
H16 -168.2 224.7 120.8 0.757 1.031 1.337
H17 -311.7 164.1 -119.9 -0.084 0.268 -0.079
H18 -211.4 291.0 -107.4 -0.850 -1.241 1.286

Bond to hydrogen, length, relaxed length, force on H away from its neighbour:
C1–H10 102.8 106.2 2.379
C3–H11 110.2 109.0 -0.550
C3–H12 107.2 109.1 0.930
C4–H13 107.7 108.4 0.274
C5–H14 110.9 108.4 -1.229
C8–H15 104.1 109.4 3.040
C8–H16 106.1 109.3 1.841
N9–H17 101.4 101.2 -0.092
N9–H18 104.0 101.3 -1.929

C#CC[C@@H](/C=C\F)OC=C:

Energy above the relaxed shape: 52 zJ

atom x y z Fx Fy Fz
C1 -278.6 -24.9 228.9 8.331 -1.921 -2.429
C2 -161.3 -52.1 194.7 -7.264 1.394 2.728
C3 -24.8 -83.2 161.1 -0.438 -0.778 -2.033
C4 12.1 -17.9 27.7 -1.076 1.293 0.290
C5 154.7 -37.7 1.5 1.540 -1.591 -1.600
C6 248.1 54.6 -12.2 -1.244 0.496 0.728
F7 218.7 184.1 6.2 0.172 0.497 -0.065
O8 -70.1 -77.1 -71.6 -0.281 -0.534 -0.392
C9 -87.0 -12.0 -191.6 1.614 -0.153 2.733
C10 -29.9 102.9 -224.2 -1.601 0.704 -4.397
H11 -376.3 -7.9 257.0 -2.084 0.479 0.532
H12 -10.7 -191.6 151.9 -0.143 0.237 -0.053
H13 43.4 -49.1 234.7 0.900 0.693 1.297
H14 -9.9 89.6 31.9 -0.058 -0.317 0.237
H15 187.1 -139.1 -21.0 -0.089 0.109 0.314
H16 350.6 37.7 -32.5 1.110 -0.165 -0.322
H17 -149.2 -70.9 -254.0 -0.707 -0.302 -0.843
H18 35.3 162.8 -167.6 0.963 0.561 1.322
H19 -52.7 141.7 -327.2 0.354 -0.705 1.956

Bond to hydrogen, length, relaxed length, force on H away from its neighbour:
C1–H11 103.1 106.2 2.199
C3–H12 109.7 109.1 -0.248
C3–H13 106.0 109.0 1.703
C4–H14 109.8 109.1 -0.290
C5–H15 108.8 108.2 -0.193
C6–H16 105.8 107.9 1.163
C9–H17 106.0 108.1 1.079
C10–H18 105.1 107.9 1.629
C10–H19 112.4 107.8 -2.108

OCC[C@H]1C=C[C@@H](S)C=C1:

Energy above the relaxed shape: 329 zJ

atom x y z Fx Fy Fz
O1 -128.9 196.8 6.5 -0.714 2.102 -1.639
C2 -45.0 179.9 -112.9 -0.855 -8.728 7.083
C3 97.8 155.0 -65.7 -0.331 1.026 1.431
C4 133.6 17.2 10.6 -1.711 4.351 -3.855
C5 69.6 13.3 137.2 -8.939 -11.032 0.492
C6 -31.6 -89.1 169.2 9.193 7.945 -4.018
C7 -60.6 -188.2 70.3 -5.032 -5.721 5.699
S8 -241.7 -179.3 34.4 -0.845 -3.601 1.373
C9 11.1 -192.7 -47.8 4.856 2.171 -7.218
C10 95.2 -89.8 -81.1 1.221 -4.704 -2.584
H11 -118.1 129.7 73.8 0.817 -0.638 -0.631
H12 -59.1 260.2 -172.1 -0.477 4.205 -2.825
H13 -82.9 84.4 -160.1 0.703 1.752 -0.253
H14 154.4 157.8 -153.8 2.150 -0.078 -2.004
H15 128.4 241.4 -3.6 -0.106 -0.703 -0.271
H16 238.1 25.3 23.5 2.198 -0.198 -0.033
H17 80.2 78.2 210.6 1.738 5.225 4.848
H18 -69.6 -86.2 264.5 -1.912 -0.421 2.953
H19 -54.6 -291.9 123.4 -0.501 2.181 -1.343
H20 -243.0 -63.8 -18.8 0.302 3.158 -1.383
H21 -7.1 -273.4 -123.2 0.113 1.280 1.539
H22 154.7 -97.7 -179.9 -1.869 0.429 2.638

Bond to hydrogen, length, relaxed length, force on H away from its neighbour:
O1–H11 95.6 96.0 0.096
C2–H12 100.8 108.9 5.078
C2–H13 113.1 109.5 -1.610
C3–H14 104.8 109.3 2.845
C3–H15 110.7 109.2 -0.730
C4–H16 105.6 109.5 2.156
C5–H17 98.5 108.3 7.239
C6–H18 102.6 108.3 3.438
C7–H19 116.7 109.2 -2.576
S8–H20 127.2 134.1 3.444
C9–H21 111.9 108.2 -1.978
C10–H22 115.6 108.4 -3.246

C=CO[C@@H](/C=C\SC)c1ccc(Cl)cc1:

Energy above the relaxed shape: 72 zJ

atom x y z Fx Fy Fz
C1 267.1 -25.9 -190.2 0.894 -0.823 1.608
C2 289.6 -65.4 -63.7 -2.287 0.956 -1.016
O3 201.2 -59.4 40.3 1.131 -0.784 0.475
C4 69.5 -12.3 16.1 2.266 2.198 -1.292
C5 -7.5 -113.4 -58.9 -1.020 0.444 -0.663
C6 -87.2 -85.4 -161.8 -2.016 -1.394 -2.371
S7 -118.7 72.1 -233.2 0.619 0.558 1.053
C8 -157.4 29.8 -403.5 -0.739 -3.185 2.258
C9 10.1 24.0 146.9 -2.159 -0.010 1.288
C10 -96.2 117.8 148.6 2.593 -1.754 0.731
C11 -157.5 145.5 267.4 -2.599 1.363 0.756
C12 -123.3 75.8 384.0 -1.933 3.266 -0.881
Cl13 -203.9 119.6 529.4 -0.198 -0.185 0.545
C14 -22.4 -12.5 382.1 0.681 -1.764 1.261
C15 41.5 -42.3 266.2 0.384 1.082 -3.582
H16 175.5 10.5 -228.2 -1.335 0.577 -0.122
H17 346.6 -35.3 -259.7 0.959 -0.147 -0.642
H18 381.9 -107.0 -31.6 0.929 -0.280 0.344
H19 81.1 83.5 -41.9 -0.644 -1.269 0.233
H20 -4.6 -214.6 -24.5 0.209 -0.640 0.457
H21 -148.7 -165.6 -212.8 1.445 1.242 1.239
H22 -72.7 -15.9 -450.5 0.613 -0.108 -0.641
H23 -242.0 -41.3 -400.9 0.580 0.599 -0.421
H24 -186.6 119.3 -448.4 -0.626 2.126 -1.396
H25 -122.5 168.0 59.5 -0.538 0.794 -1.238
H26 -239.3 221.1 269.3 1.240 -1.166 0.257
H27 5.1 -66.6 468.5 0.278 -0.540 1.558
H28 117.8 -114.7 262.7 1.279 -1.151 0.198

Bond to hydrogen, length, relaxed length, force on H away from its neighbour:
C1–H16 105.6 107.9 1.400
C1–H17 106.0 107.8 1.153
C2–H18 106.2 108.1 1.021
C4–H19 112.6 109.4 -1.266
C5–H20 106.9 108.3 0.758
C6–H21 113.2 108.3 -2.223
C8–H22 107.1 108.5 0.812
C8–H23 110.5 108.7 -0.839
C8–H24 104.3 108.7 2.600
C10–H25 105.6 108.3 1.556
C11–H26 111.4 108.0 -1.697
C14–H27 105.6 107.9 1.624
C15–H28 105.2 107.9 1.713

N#C[C@@H](CC(=O)O)c1ccccc1:

Energy above the relaxed shape: 221 zJ

atom x y z Fx Fy Fz
N1 -325.0 104.4 152.7 -3.103 0.837 3.133
C2 -231.5 96.1 88.8 1.870 -1.731 -4.565
C3 -133.4 67.4 -18.0 2.682 2.461 3.986
C4 -45.0 200.1 -23.3 -0.956 -2.195 -2.695
C5 38.1 191.8 -150.2 1.813 0.940 -5.123
O6 13.4 131.1 -257.0 1.009 2.660 5.804
O7 148.5 279.1 -139.3 -2.489 -2.050 0.584
C8 -49.2 -51.3 23.1 1.655 0.690 -0.579
C9 -6.2 -70.8 153.0 -0.108 0.177 2.665
C10 81.4 -178.1 185.3 -3.128 6.104 8.386
C11 123.5 -262.5 99.3 3.925 -7.739 -10.365
C12 86.9 -247.1 -39.7 -2.373 6.245 2.788
C13 8.8 -129.9 -77.5 0.226 -4.466 -1.209
H14 -172.4 49.3 -114.8 -1.523 0.100 -1.051
H15 20.7 209.8 61.3 0.116 0.024 0.584
H16 -111.2 287.7 -32.1 0.547 -0.410 0.076
H17 201.1 278.1 -220.0 -0.444 -0.430 -0.371
H18 -39.4 -4.9 238.8 0.381 -1.265 -2.015
H19 112.4 -194.5 290.6 -0.616 0.842 -1.129
H20 194.9 -347.4 118.7 -1.595 1.669 0.348
H21 124.2 -305.0 -116.3 1.223 -2.209 -2.007
H22 -20.2 -114.8 -186.9 0.884 -0.258 2.757

Bond to hydrogen, length, relaxed length, force on H away from its neighbour:
C3–H14 105.9 109.1 1.504
C4–H15 107.6 108.8 0.532
C4–H16 110.2 109.3 -0.661
O7–H17 96.3 96.6 0.073
C9–H18 113.2 108.2 -2.376
C10–H19 111.0 108.0 -1.368
C11–H20 112.6 108.0 -2.210
C12–H21 103.0 108.1 3.177
C13–H22 114.2 108.1 -2.900

CC(=O)O[C@@H](Cc1ccc(Cl)cc1)C(F)(F)F:

Energy above the relaxed shape: 73 zJ

atom x y z Fx Fy Fz
C1 241.1 183.5 56.2 -0.082 -0.065 -0.609
C2 116.4 161.3 -23.4 -1.161 -1.196 -8.609
O3 109.3 144.3 -154.0 0.471 1.348 10.493
O4 8.0 159.2 59.1 1.004 -0.035 -1.152
C5 -117.2 130.7 -1.9 -0.342 0.005 -0.168
C6 -166.7 -5.6 44.6 0.032 -0.007 0.048
C7 -69.7 -113.4 5.1 0.033 -0.042 0.008
C8 -70.1 -165.6 -124.2 0.031 -0.019 0.004
C9 23.0 -260.9 -163.2 -0.015 -0.003 0.002
C10 117.7 -304.4 -71.4 -0.029 0.029 0.013
Cl11 234.1 -423.2 -119.1 0.015 -0.012 -0.004
C12 120.2 -254.4 58.0 -0.044 0.032 -0.015
C13 26.2 -158.9 95.3 0.036 -0.023 -0.023
C14 -211.1 242.8 38.6 -0.028 0.010 0.002
F15 -228.4 249.0 170.7 -0.005 0.008 0.015
F16 -165.4 361.2 -1.8 -0.005 -0.014 0.008
F17 -331.4 224.1 -17.1 0.087 -0.008 0.016
H18 324.6 198.3 -11.2 0.015 0.004 0.019
H19 228.7 269.3 121.8 -0.064 0.012 -0.037
H20 259.0 96.0 118.5 -0.041 -0.048 -0.016
H21 -106.7 134.2 -110.2 0.091 0.001 -0.009
H22 -264.6 -23.8 0.1 0.005 0.027 -0.001
H23 -178.9 -3.3 152.9 -0.006 -0.012 -0.005
H24 -143.6 -131.1 -195.8 -0.007 0.008 -0.012
H25 22.8 -301.1 -263.4 -0.001 0.005 0.004
H26 194.2 -290.0 128.1 0.016 -0.010 0.014
H27 27.8 -119.4 196.0 -0.007 0.004 0.015

Bond to hydrogen, length, relaxed length, force on H away from its neighbour:
C1–H18 108.3 108.3 0.000
C1–H19 108.7 108.7 -0.006
C1–H20 108.9 108.9 0.023
C5–H21 108.9 108.9 0.018
C6–H22 109.1 109.1 -0.009
C6–H23 109.0 109.0 -0.005
C8–H24 108.3 108.3 0.015
C9–H25 108.0 108.0 -0.006
C12–H26 108.0 108.0 0.023
C13–H27 108.2 108.2 0.015

O=CCC(C(=O)O)C(=O)O:

Energy above the relaxed shape: 956 zJ

atom x y z Fx Fy Fz
O1 35.4 157.2 214.2 26.472 5.116 11.372
C2 -56.9 129.9 169.0 -31.406 -1.841 -9.817
C3 -98.7 56.3 47.7 3.795 1.003 -7.164
C4 35.3 8.9 -39.0 1.111 0.058 10.633
C5 10.9 1.5 -179.3 17.879 -42.229 22.318
O6 -23.5 80.4 -229.6 -19.393 43.652 -28.591
O7 47.8 -114.7 -241.1 -0.846 5.193 -6.211
C8 93.9 -112.9 32.2 0.559 -5.914 1.581
O9 99.8 -224.1 -21.3 -0.078 3.130 1.838
O10 134.6 -111.7 169.5 -2.120 7.606 -3.502
H11 -158.6 191.9 204.0 2.205 -2.044 -0.303
H12 -147.0 133.6 -23.7 1.581 -0.734 2.132
H13 -178.3 -14.7 40.8 -0.238 -1.501 1.802
H14 113.6 87.3 -21.3 -1.364 -0.369 -0.493
H15 51.7 -186.3 -188.0 0.902 -5.562 5.093
H16 125.1 -7.2 195.1 0.943 -5.574 -0.690

Bond to hydrogen, length, relaxed length, force on H away from its neighbour:
C2–H11 124.1 110.0 -2.913
C3–H12 115.8 109.1 -2.464
C3–H13 106.9 109.6 1.058
C4–H14 112.2 109.4 -1.287
O7–H15 89.2 98.4 7.534
O10–H16 108.0 97.9 -5.639

N[C@@H](F)Cc1ccc([N+](=O)[O-])cc1:

Energy above the relaxed shape: 44 zJ

atom x y z Fx Fy Fz
N1 -167.8 -182.0 -140.4 0.344 2.230 1.560
C2 -150.5 -230.6 -9.1 -1.603 -0.106 0.246
F3 -33.8 -305.9 1.4 0.547 -0.262 0.441
C4 -147.3 -117.9 94.4 2.889 -0.829 0.028
C5 -43.1 -13.9 62.8 0.677 0.373 -0.819
C6 -78.3 108.6 0.4 -0.249 -2.062 1.578
C7 16.1 202.8 -29.5 -0.673 2.154 -1.929
C8 147.9 173.5 -7.6 1.333 1.636 0.366
N9 250.2 278.3 -41.7 2.106 -4.533 1.457
O10 368.8 250.9 -19.5 -1.195 0.035 0.143
O11 212.9 378.1 -92.9 -1.598 3.547 -1.568
C12 187.3 57.5 52.5 2.250 -2.100 0.859
C13 92.6 -40.0 86.4 -0.877 3.032 -1.158
H14 -175.7 -254.8 -205.5 -0.053 -1.561 -1.562
H15 -92.9 -117.9 -165.9 -0.405 -0.436 -0.061
H16 -233.9 -299.4 15.1 0.788 0.466 -0.235
H17 -240.5 -70.6 97.6 -2.493 0.768 0.069
H18 -124.9 -160.6 193.0 -0.253 -0.048 -0.412
H19 -181.8 127.6 -17.2 -0.786 0.246 -0.268
H20 -10.3 298.3 -78.4 0.221 -1.075 0.710
H21 295.1 40.1 72.3 -1.509 0.311 -0.348
H22 123.6 -130.2 129.4 0.541 -1.783 0.900

Bond to hydrogen, length, relaxed length, force on H away from its neighbour:
N1–H14 98.0 100.9 2.202
N1–H15 101.8 101.2 -0.557
C2–H16 110.8 108.8 -0.934
C4–H17 104.6 108.9 2.572
C4–H18 109.8 108.9 -0.403
C6–H19 106.7 108.2 0.851
C7–H20 110.5 107.8 -1.296
C12–H21 111.0 107.8 -1.577
C13–H22 104.6 108.1 2.067